Geometry, calculated (gas phase, Å, at the energy minimum)

CN(/C(=N/O)n1ccnn1)[C@]12CNCC[C@H]1CCCS2, C12H20N6OS

40
CN(/C(=N/O)n1ccnn1)[C@]12CNCC[C@H]1CCCS2 C12H20N6OS
C -2.3799 -1.7113 0.8393
N 2.3515 -0.4703 3.6179
N -0.4542 1.4658 -2.6533
C -1.9134 1.4719 -2.5486
H -3.3332 1.0382 -0.9570
C -1.2650 -2.6220 0.3565
C -2.4621 0.5710 -1.4198
H -2.7879 -0.3879 -1.8231
H -1.0016 1.3325 -0.1011
C -0.2226 -0.4364 -1.0060
C -1.3870 0.3460 -0.3609
H -1.1011 -0.2307 1.6908
N 2.0232 0.5044 1.7441
H -1.5902 -3.6588 0.2771
N 1.5742 -0.4668 2.5845
H -0.3102 -0.5225 -3.1875
H -0.0543 2.0896 -1.9653
H -3.2314 -1.7891 0.1604
H 1.6341 -2.4468 0.0310
C -1.8981 -0.2697 0.9436
H -2.7084 0.3627 1.3127
N 1.2373 1.8610 -0.0412
H -2.2204 2.5055 -2.3900
C 1.9756 -1.4762 -0.3153
H 3.6172 1.9187 1.7633
H 2.2367 -1.5535 -1.3722
H 1.1740 0.1789 -2.5529
N 0.9537 -0.4488 -0.1087
H 2.8678 -1.2016 0.2406
O 1.5489 2.9049 0.8566
H -0.4123 -2.5787 1.0376
C 3.1167 1.1158 2.2670
C 1.3928 0.7004 0.4892
C 0.0925 0.1461 -2.4225
H -2.7141 -2.0465 1.8235
C 3.3179 0.4826 3.4590
S -0.7289 -2.1630 -1.3058
H 1.3173 3.6805 0.3412
H -2.3307 1.1585 -3.5072
H 4.0755 0.6459 4.2023

Rotational constants (GHz): 0.513, 0.271, 0.224

CN(/C(=N\O)n1ccnn1)[C@]12CNCC[C@H]1CCCS2, C12H20N6OS

40
CN(/C(=N\O)n1ccnn1)[C@]12CNCC[C@H]1CCCS2 C12H20N6OS
C 1.5368 0.9441 0.6393
H -1.1238 -1.2884 -1.7968
C 1.4013 -3.7229 0.8456
H -3.0980 -0.1415 1.6984
N -1.3304 -0.1626 0.5844
S -1.0834 2.2085 -0.6703
H 1.7143 2.9653 -0.1197
N -0.6040 0.2234 -3.1208
H 1.0759 -0.8152 -0.4884
C -0.7418 -0.9815 1.5074
C -0.6661 0.4139 -0.5968
H 1.7707 2.8313 1.6303
H -0.3866 3.8298 0.8711
C -1.2386 -0.2071 -1.8904
N 0.0047 -2.1122 1.0810
C -2.7891 -0.0888 0.6597
H 1.0064 -1.0673 -3.0074
H 2.5609 0.4661 -1.8503
C 0.8368 0.0113 -3.0688
C 1.4941 0.7031 -1.8818
N 0.4784 -3.7838 -0.1575
H 2.2016 -4.4357 0.9166
H 1.2741 0.3561 -4.0054
H 1.5525 -2.2430 2.5334
N -0.8109 -0.9000 2.7903
H 1.4003 1.7829 -2.0016
C 1.2790 2.4451 0.7344
H -1.4029 0.2166 4.1420
H -3.2512 -0.9046 0.1013
H -0.6620 2.2807 1.6796
N -0.3680 -2.8104 -0.0131
H -2.3053 0.0104 -1.9522
C 1.1075 -2.6559 1.6486
H 2.6117 0.7633 0.5670
C 0.8688 0.2548 -0.5579
H -0.7932 1.2063 -3.2760
O -1.4097 0.3016 3.1855
C -0.2058 2.7573 0.8106
H 1.2098 0.4839 1.5748
H -3.1148 0.8652 0.2539

Rotational constants (GHz): 0.434, 0.331, 0.262

CN(/C(=N\O)n1ccnn1)[C@]12CNCC[C@@H]1CCCS2, C12H20N6OS

40
CN(/C(=N\O)n1ccnn1)[C@]12CNCC[C@@H]1CCCS2 C12H20N6OS
H 2.0442 -1.1048 -3.0569
H 0.7495 3.3802 -0.0041
N -0.4070 -0.8927 2.7606
H 2.1162 -2.3970 -1.8602
C 0.1321 -1.7921 -2.3841
H -2.9395 -1.3567 -0.3417
H -3.3668 0.3569 -0.2696
N 0.1639 2.2290 -3.0188
N -1.3569 -0.0758 0.0369
N -0.3697 1.8602 -0.9860
H 1.4859 3.8644 -2.6590
H 1.0973 0.2891 3.5716
H -2.4727 2.3512 2.4877
C 1.4467 0.1504 1.4348
H -1.0321 -0.0973 2.7082
C -0.3843 -1.1755 0.2693
C 0.4806 2.9128 -0.9318
C 1.5967 -1.4750 -2.1318
S -0.6544 -2.5249 -0.9316
N -1.5681 2.1635 0.8800
H 1.4660 0.5380 -1.3935
H -0.4229 -0.9009 -2.6725
H 2.5286 0.3055 1.4602
C 1.1190 -0.8090 0.2875
C -2.7700 -0.4253 0.1929
O -2.1640 1.5802 2.0055
H 0.0202 -2.5391 -3.1693
N -0.5633 1.4645 -2.2639
C 1.7899 -0.4336 -1.0340
H 1.5693 -1.7691 0.5674
H -1.7017 -2.1431 1.7158
H -3.0827 -0.5307 1.2308
H -0.0310 -2.6744 1.7651
H 2.8582 -0.3354 -0.8247
C -0.6712 -1.7962 1.6611
C 0.9769 -0.4355 2.7668
C 0.8226 3.1330 -2.2366
C -1.1056 1.2703 0.0752
H 0.9948 1.1320 1.2815
H 1.6056 -1.2970 3.0109

Rotational constants (GHz): 0.415, 0.358, 0.276

CN(/C(=N/c1cnoc1)c1nc(NO)c[nH]1)[C@H]1CCNS1, C11H15N7O2S

36
CN(/C(=N/c1cnoc1)c1nc(NO)c[nH]1)[C@H]1CCNS1 C11H15N7O2S
C 2.3188 1.3653 0.9453
C 0.5310 1.6540 -0.7677
C 0.7216 -0.3862 0.5642
O -4.7773 -1.3928 -1.2053
C -2.6800 -1.0932 -0.2956
H 2.9270 -3.6789 1.4530
C 1.8995 -3.5661 1.7565
H 0.0263 -2.4914 -1.0791
H -5.4138 -1.9637 -0.7691
N 1.0684 0.9179 0.3549
N 1.2626 -4.5843 2.2701
C -2.0688 -2.0958 -0.9998
C 0.3331 3.1580 -0.5145
H 3.1818 0.9687 0.4111
C -0.0983 -2.8235 2.2031
C 1.0829 -2.4027 1.6693
O -0.0128 -4.1168 2.5648
C 1.4148 3.9335 -1.2747
H -0.4142 1.1967 -1.0308
H 0.8240 3.4576 -3.1656
H 0.3346 3.3610 0.5555
N 1.6192 3.2734 -2.5641
H -1.0386 -2.3350 2.3912
H 2.3630 3.9139 -0.7391
S 1.6672 1.5916 -2.2354
N -0.7239 -1.8983 -0.7723
H -0.6445 3.4427 -0.9030
H -2.4500 -2.8713 -1.6343
C -0.5939 -0.8283 0.0418
N 1.5226 -1.1589 1.2190
H 2.3607 1.0225 1.9742
H 1.1324 4.9718 -1.4423
H -4.2084 0.1552 -0.1313
N -1.7682 -0.3019 0.3413
N -4.0487 -0.8451 -0.1099
H 2.3497 2.4504 0.9186

Rotational constants (GHz): 0.355, 0.205, 0.145

CN(C(=O)[C@H](N)NCN1CCCC1)c1ccc2nncnc2c1, C15H21N7O

44
CN(C(=O)[C@H](N)NCN1CCCC1)c1ccc2nncnc2c1 C15H21N7O
C -0.3542 -1.5625 2.5542
H 1.1827 2.9993 -2.6899
H 1.3975 0.7184 -3.8513
C 1.5109 -2.0275 1.0507
H -2.6791 -1.9487 0.4343
H 0.9960 0.5805 0.7960
C -3.9542 1.7443 -0.1095
C -0.7282 -2.8579 0.6903
H -0.9229 4.3103 -2.4910
C 2.0423 0.3218 0.6870
H -0.5899 -0.2508 -0.4965
C 0.3206 2.5895 -2.1830
C -0.8290 3.3179 -2.0749
H -2.3449 -1.9870 3.3286
C -2.1301 -2.5033 1.1925
C -1.8378 1.4813 -0.8122
H 2.6981 1.6115 2.0967
N 0.0987 -1.7614 1.1810
N -2.9037 0.9609 -0.1550
H -0.3954 -3.8166 1.1202
C 0.4175 1.2877 -1.6110
N 2.8421 1.4525 1.1079
C 2.1853 0.4969 -3.1377
H -2.2655 -0.6056 2.2377
H 2.5636 -0.5070 -3.3055
H -4.8361 1.3823 0.4002
H -2.7000 -3.3974 1.4362
C -1.8761 -1.6046 2.4244
N -3.0701 3.5051 -1.2718
H 1.8205 -2.8811 1.6737
H 0.0078 -2.3818 3.1967
N -4.0837 2.9949 -0.6358
H -0.6598 -2.9360 -0.3952
H 3.8236 1.2406 0.9710
N 1.6291 0.5754 -1.7885
C -1.9335 2.7693 -1.3791
O 3.4887 -0.4428 -1.0365
N 2.2836 -0.8726 1.4830
C 2.4258 0.1037 -0.7826
H 3.2678 -1.1048 1.4006
C -0.6480 0.7322 -0.9479
H 0.0294 -0.6284 2.9575
H 3.0117 1.1954 -3.2667
H 1.6989 -2.2941 0.0013

Rotational constants (GHz): 0.320, 0.235, 0.157

CN(C(=O)[C@]1(N)S[C@H]([P@](C)CC=O)C[C@@H]1[N+](=O)[O-])c1ncon1, C11H16N5O5PS

39
CN(C(=O)[C@]1(N)S[C@H]([P@](C)CC=O)C[C@@H]1[N+](=O)[O-])c1ncon1 C11H16N5O5PS
N 3.0674 1.4019 -0.4494
C 1.1305 3.5691 -1.2622
N 0.9164 2.5000 -0.2892
H 2.5362 -2.8069 -1.7154
O -3.5217 0.6938 -1.2381
C -0.3580 2.3329 0.1992
H -3.2056 -1.2466 0.7130
H -2.3594 -0.7444 2.1917
C -0.7446 1.1031 1.0443
H 2.0788 3.3843 -1.7571
H 0.3909 -2.5561 -2.7830
O -1.2211 3.1563 -0.0351
N 2.1613 1.8147 1.5832
H -2.0811 -4.3500 0.0380
O 1.7091 -2.9386 0.1037
C -1.1687 -4.1157 -0.5101
N -2.3642 0.6887 -0.8666
C -2.1470 0.6394 0.6226
C 0.4318 -2.1348 -1.7750
H 1.1424 4.5421 -0.7738
P -1.2300 -2.3474 -1.0072
O -1.3858 0.6814 -1.6027
O 3.3622 1.1154 1.7221
H -1.1592 -4.7349 -1.4074
C 3.8232 0.9336 0.4863
C 2.0246 1.9146 0.2857
H 0.5872 -1.0589 -1.9119
H -0.3046 -4.3518 0.1079
C -2.2949 -0.7948 1.1059
H -0.8353 -2.3686 1.4020
C 1.6460 -2.6725 -1.0739
H 4.7637 0.4200 0.3861
N -0.8667 1.4810 2.4545
H -1.2892 2.4030 2.5140
H 0.0622 1.5417 2.8547
H -2.9087 1.2968 1.0295
S 0.3253 -0.3723 0.9028
C -1.0349 -1.5643 0.6953
H 0.3213 3.5448 -1.9844

Rotational constants (GHz): 0.316, 0.239, 0.175